## Bond strengths, calculated (isolated molecules, 298.15 K, machine-learned potential, ±0.02 eV)

### COc1ccnc(F)c1

| bond | radicals formed | bond dissociation enthalpy (eV) |
| --- | --- | --- |
| C-O | methyl radical ([CH3]) + [O]c1ccnc(F)c1 | 3.201 |
| C-O | methoxy radical (C[O]) + Fc1c[c]ccn1 | 4.519 |
| C-F | COc1c[c]ncc1 + fluorine atom ([F]) | 5.481 |
| C-H | [CH2]Oc1ccnc(F)c1 + hydrogen atom ([H]) | 4.287 |
| C-H | COc1[c]cnc(F)c1 + hydrogen atom ([H]) | 4.988 |
| C-H | COc1c[c]nc(F)c1 + hydrogen atom ([H]) | 4.718 |
| C-H | COc1[c]c(F)ncc1 + hydrogen atom ([H]) | 4.993 |

### COc1ccnc(NC(C)=O)c1

| bond | radicals formed | bond dissociation enthalpy (eV) |
| --- | --- | --- |
| C-O | methyl radical ([CH3]) + CC(=O)Nc1cc([O])ccn1 | 3.206 |
| C-O | methoxy radical (C[O]) + CC(=O)Nc1c[c]ccn1 | 4.528 |
| C-N | COc1c[c]ncc1 + CC([NH])=O | 4.843 |
| C-N | COc1ccnc([NH])c1 + acetyl radical (C[C]=O) | 3.835 |
| C-C | COc1ccnc(N[C]=O)c1 + methyl radical ([CH3]) | 3.845 |
| C-H | [CH2]Oc1ccnc(NC(C)=O)c1 + hydrogen atom ([H]) | 4.286 |
| C-H | COc1[c]cnc(NC(C)=O)c1 + hydrogen atom ([H]) | 5.004 |
| C-H | COc1c[c]nc(NC(C)=O)c1 + hydrogen atom ([H]) | 4.702 |
| N-H | COc1ccnc([N]C(C)=O)c1 + hydrogen atom ([H]) | 4.576 |
| C-H | [CH2]C(=O)Nc1cc(OC)ccn1 + hydrogen atom ([H]) | 4.247 |
| C-H | COc1[c]c(NC(C)=O)ncc1 + hydrogen atom ([H]) | 4.927 |

### COc1ccnc(OC(C)=O)c1

| bond | radicals formed | bond dissociation enthalpy (eV) |
| --- | --- | --- |
| C-O | methyl radical ([CH3]) + CC(=O)Oc1cc([O])ccn1 | 3.163 |
| C-O | methoxy radical (C[O]) + CC(=O)Oc1c[c]ccn1 | 4.504 |
| C-O | COc1c[c]ncc1 + CC([O])=O | 4.261 |
| C-O | COc1ccnc([O])c1 + acetyl radical (C[C]=O) | 3.496 |
| C-C | COc1ccnc(O[C]=O)c1 + methyl radical ([CH3]) | 3.990 |
| C-H | [CH2]Oc1ccnc(OC(C)=O)c1 + hydrogen atom ([H]) | 4.286 |
| C-H | COc1[c]cnc(OC(C)=O)c1 + hydrogen atom ([H]) | 4.966 |
| C-H | COc1c[c]nc(OC(C)=O)c1 + hydrogen atom ([H]) | 4.696 |
| C-H | [CH2]C(=O)Oc1cc(OC)ccn1 + hydrogen atom ([H]) | 4.274 |
| C-H | COc1[c]c(OC(C)=O)ncc1 + hydrogen atom ([H]) | 4.898 |